Computed conformers (gas phase, atoms numbered as in the SMILES, hydrogens last, machine-learned potential, ±0.4 kJ/mol):

**C[C@@](C/C=N\O)(CNO)[C@H]1[C@@H](CO)C[C@@H]2CNC[C@@]21F**

conformer  shape                                                                                                                       energy above the lowest (kJ/mol)
1          C1-C2-C3-C4 63°; C2-C3-C4-N5 -101°; C4-N5-O6-H27 -178°; C1-C2-C7-N8 77°; C2-C7-N8-O9 -167°                                  0.0
2          C1-C2-C3-C4 60°; C2-C3-C4-N5 112°; C4-N5-O6-H27 179°; C1-C2-C7-N8 -169°; C2-C7-N8-O9 -67°; hydrogen bond N8-H···O6 2.14 Å   5.8
3          C1-C2-C3-C4 57°; C2-C3-C4-N5 105°; C4-N5-O6-H27 -180°; C1-C2-C7-N8 179°; C2-C7-N8-O9 -180°; hydrogen bond N8-H···O6 2.16 Å  6.6
4          C1-C2-C3-C4 -66°; C2-C3-C4-N5 -135°; C4-N5-O6-H27 178°; C1-C2-C7-N8 -70°; C2-C7-N8-O9 176°                                  10.2
5          C1-C2-C3-C4 -66°; C2-C3-C4-N5 -134°; C4-N5-O6-H27 177°; C1-C2-C7-N8 -69°; C2-C7-N8-O9 176°                                  15.8

**CC(=O)NCC(=O)B(O)O**

conformer  shape                                                                                                                                                     energy above the lowest (kJ/mol)
1          C1-C2-N4-C5 176°; C2-N4-C5-C6 97°; N4-C5-C6-O7 111°; C5-C6-B8-O9 -180°; C6-B8-O9-H17 0°; hydrogen bond O9-H···O7 2.25 Å; hydrogen bond O10-H···O3 1.79 Å  0.0
2          C1-C2-N4-C5 176°; C2-N4-C5-C6 97°; N4-C5-C6-O7 113°; C5-C6-B8-O9 179°; C6-B8-O9-H17 0°; hydrogen bond O9-H···O7 2.25 Å; hydrogen bond O10-H···O3 1.79 Å   1.5
3          C1-C2-N4-C5 -166°; C2-N4-C5-C6 73°; N4-C5-C6-O7 9°; C5-C6-B8-O9 177°; C6-B8-O9-H17 0°                                                                     8.2
4          C1-C2-N4-C5 -177°; C2-N4-C5-C6 177°; N4-C5-C6-O7 0°; C5-C6-B8-O9 177°; C6-B8-O9-H17 180°                                                                  30.4

**NCC(=O)CCC(=O)c1ccc(F)cc1**

conformer  shape                                                                                    energy above the lowest (kJ/mol)
1          H16-N1-C2-C3 54°; N1-C2-C3-O4 2°; C2-C3-C5-C6 -147°; C3-C5-C6-C7 65°; C5-C6-C7-O8 -1°    0.0
2          H16-N1-C2-C3 -61°; N1-C2-C3-O4 1°; C2-C3-C5-C6 -144°; C3-C5-C6-C7 64°; C5-C6-C7-O8 1°    0.0
3          H16-N1-C2-C3 -24°; N1-C2-C3-O4 13°; C2-C3-C5-C6 -146°; C3-C5-C6-C7 67°; C5-C6-C7-O8 -1°  2.6
4          H16-N1-C2-C3 -55°; N1-C2-C3-O4 0°; C2-C3-C5-C6 -180°; C3-C5-C6-C7 -180°; C5-C6-C7-O8 0°  5.9

**O=C(O)[C@@H](CF)Oc1n[nH]c2c1[C@H](OCCO)SCC2**

conformer  shape                                                                                                                    energy above the lowest (kJ/mol)
1          O1-C2-O3-H21 178°; O1-C2-C4-C5 1°; C2-C4-C5-F6 -171°; C2-C4-O7-C8 92°; C4-O7-C8-N9 -26°; hydrogen bond O3-H···N9 1.82 Å  0.0
2          O1-C2-O3-H21 -3°; O1-C2-C4-C5 55°; C2-C4-C5-F6 62°; C2-C4-O7-C8 160°; C4-O7-C8-N9 -3°                                    11.3
3          O1-C2-O3-H21 1°; O1-C2-C4-C5 -126°; C2-C4-C5-F6 56°; C2-C4-O7-C8 159°; C4-O7-C8-N9 -7°                                   12.0
4          O1-C2-O3-H21 -179°; O1-C2-C4-C5 61°; C2-C4-C5-F6 59°; C2-C4-O7-C8 160°; C4-O7-C8-N9 -1°                                  14.2
5          O1-C2-O3-H21 3°; O1-C2-C4-C5 120°; C2-C4-C5-F6 -57°; C2-C4-O7-C8 159°; C4-O7-C8-N9 8°                                    16.9

**Brc1nc(Cc2ccccc2)cs1**

conformer  shape                               energy above the lowest (kJ/mol)
1          N3-C4-C5-C6 -180°; C4-C5-C6-C7 92°  0.0
2          N3-C4-C5-C6 70°; C4-C5-C6-C7 99°    3.7
3          N3-C4-C5-C6 77°; C4-C5-C6-C7 116°   3.9

**CS(=O)(=O)[C@@H]1CC[C@@H]2CCCCC[C@H]2C1**

conformer  shape                                                                          energy above the lowest (kJ/mol)
1          C1-S2-C5-C6 -71°; S2 on C5 axial; C9 on C8 equatorial; C13 on C14 equatorial   0.0
2          C1-S2-C5-C6 -173°; S2 on C5 axial; C9 on C8 equatorial; C13 on C14 equatorial  1.1
3          C1-S2-C5-C6 66°; S2 on C5 axial; C9 on C8 equatorial; C13 on C14 equatorial    9.4
4          C1-S2-C5-C6 -58°                                                               10.2
5          C1-S2-C5-C6 -170°                                                              11.6